Calculated vibrations (isolated molecules, harmonic)

COC[C@@H](N)C#N, C4H8N2O

Harmonic vibrations (cm^-1): 70, 111, 164, 199, 228, 288, 327, 370, 426, 576, 700, 803, 904, 947, 1013, 1088, 1136, 1177, 1187, 1217, 1252, 1293, 1356, 1399, 1428, 1483, 1502, 1508, 1523, 1659, 2282, 3000, 3006, 3049, 3065, 3074, 3151, 3512, 3600
Zero-point energy: 329.4 kJ/mol
Entropy at 298.15 K (vibrations below 60 cm^-1 counted as 60): 368.1 J/(mol K)
Rotational constants (GHz): 4.079, 1.790, 1.441

COCC[C@@](N)(C#N)c1ccc(C#N)cc1, C12H13N3O

Harmonic vibrations (cm^-1): 31, 34, 50, 92, 108, 130, 147, 151, 171, 224, 252, 258, 296, 317, 332, 394, 408, 416, 443, 472, 526, 550, 565, 575, 602, 653, 669, 744, 785, 836, 857, 865, 892, 924, 974, 985, 1001, 1002, 1040, 1070, 1125, 1130, 1155, 1173, 1192, 1202, 1221, 1226, 1244, 1274, 1298, 1317, 1340, 1349, 1388, 1432, 1436, 1465, 1484, 1501, 1513, 1530, 1544, 1611, 1656, 1663, 2272, 2281, 2993, 3007, 3030, 3059, 3069, 3114, 3148, 3190, 3203, 3211, 3219, 3493, 3588
Zero-point energy: 611.2 kJ/mol
Entropy at 298.15 K (vibrations below 60 cm^-1 counted as 60): 523.8 J/(mol K)
Rotational constants (GHz): 1.513, 0.237, 0.222

COCC[C@@](N)(C#N)c1cccs1, C9H12N2OS

Harmonic vibrations (cm^-1): 35, 46, 81, 102, 114, 131, 173, 214, 224, 262, 284, 314, 353, 373, 409, 432, 518, 540, 577, 606, 650, 677, 717, 765, 816, 854, 866, 881, 912, 923, 950, 1048, 1067, 1072, 1094, 1112, 1125, 1176, 1184, 1203, 1239, 1265, 1271, 1308, 1343, 1378, 1391, 1433, 1473, 1481, 1484, 1501, 1511, 1527, 1578, 1658, 2279, 2984, 2995, 3018, 3050, 3051, 3106, 3144, 3212, 3226, 3252, 3490, 3580
Zero-point energy: 527.0 kJ/mol
Entropy at 298.15 K (vibrations below 60 cm^-1 counted as 60): 483.4 J/(mol K)
Rotational constants (GHz): 0.923, 0.604, 0.502

COCC[C@@](N)(S)C#N, C5H10N2OS

Harmonic vibrations (cm^-1): 40, 93, 137, 151, 162, 230, 240, 258, 277, 318, 337, 387, 424, 502, 522, 584, 667, 826, 864, 890, 920, 984, 1005, 1071, 1146, 1166, 1178, 1193, 1237, 1276, 1300, 1336, 1383, 1430, 1464, 1484, 1501, 1513, 1530, 1654, 2267, 2695, 2993, 3006, 3031, 3067, 3068, 3123, 3147, 3495, 3595
Zero-point energy: 401.8 kJ/mol
Entropy at 298.15 K (vibrations below 60 cm^-1 counted as 60): 424.5 J/(mol K)
Rotational constants (GHz): 2.314, 0.832, 0.743